**Geometry, calculated (isolated molecules, Å, at the energy minimum)**

29
C11H14N2O2
H 2.477 0.414 0.730
H -0.527 -1.974 -1.130
C -0.268 1.698 -2.286
C -0.923 -0.228 2.373
C 2.282 -0.653 0.630
H -0.835 1.548 0.501
H 1.859 -2.074 -0.933
O 0.281 0.022 1.653
N 0.874 -2.139 2.060
C 1.125 -1.020 1.517
H 1.806 1.555 -1.755
C -1.490 1.036 -2.357
H 2.868 -0.726 -1.432
C -1.909 0.894 2.125
H -0.726 -0.302 3.440
N -1.607 1.737 1.114
H -2.363 1.546 -2.738
H -1.368 -1.167 2.047
H -0.188 2.725 -2.616
C 0.855 1.037 -1.801
C 0.778 -0.293 -1.385
H -2.526 -0.806 -1.987
H -2.301 2.411 0.848
H 3.167 -1.195 0.960
H 1.614 -2.801 1.848
C -1.580 -0.286 -1.938
O -2.910 0.979 2.810
C -0.453 -0.944 -1.456
C 1.992 -0.995 -0.841

Structure: N=C(CCc1ccccc1)OCC(N)=O

26
C10H13NOS
H -1.771 0.177 -4.013
C 1.864 0.476 1.555
H 0.856 0.894 -2.232
H -2.426 0.433 -1.642
C 0.869 -1.578 0.490
C -0.110 -0.590 -1.614
C 0.735 -0.281 1.240
H -1.627 1.812 2.496
H 1.737 -2.129 0.852
H -1.403 -0.362 1.345
H 1.107 -2.316 -1.526
H 1.956 -0.799 -1.215
C -0.520 0.217 1.585
H 0.389 3.138 3.046
H -3.271 -1.134 -1.459
C 1.743 1.700 2.202
C 1.038 -1.352 -1.020
H 2.847 0.098 1.299
C -2.439 -0.615 -1.924
H -0.009 -2.198 0.660
C -0.647 1.442 2.233
N -0.090 0.530 -2.213
O -1.270 -1.257 -1.430
S -2.672 -0.761 -3.703
H 2.628 2.271 2.445
C 0.485 2.187 2.541

Structure: N=C(CCc1ccccc1)OCS

19
C6H10ClNO
H -0.372 3.152 -0.527
C 0.936 1.448 0.025
C 0.554 2.900 -0.031
H 1.199 2.367 2.030
N -1.352 -1.661 -1.420
C -0.301 -3.018 0.412
H -1.011 0.787 -0.576
H -0.514 1.892 1.635
O 0.168 -0.790 0.052
H 1.345 3.624 -0.150
Cl -1.203 -4.442 -0.125
C 0.030 0.466 -0.635
H 0.758 -3.255 0.373
H 1.991 1.220 -0.040
H 0.273 0.316 -1.686
C 0.469 2.147 1.267
H -0.577 -2.814 1.443
C -0.577 -1.797 -0.432
H -1.816 -2.543 -1.616

Structure: N=C(CCl)OCC1CC1

14
C3H7ClN2O
Cl -1.527 2.883 0.982
H -1.272 1.548 -1.093
H -0.771 0.991 2.146
H -0.238 -2.716 -0.166
C -0.159 0.671 0.129
H 0.562 2.021 1.613
N 0.072 -2.146 -0.938
C -0.383 1.575 1.317
H -0.713 -1.664 -1.350
O 0.704 -0.288 0.495
H 1.381 -0.640 -1.419
N -0.660 0.741 -1.031
H 1.926 -1.749 -0.127
C 1.079 -1.228 -0.558

Structure: N=C(CCl)OCN

13
C3H6ClNOS
C -0.133 -1.843 -0.119
O -0.113 -0.692 0.723
H -0.371 1.567 -1.432
H -0.321 -2.679 0.545
H -0.863 1.447 1.875
Cl -0.246 3.201 0.442
H -0.924 -1.743 -0.855
C -0.191 0.494 0.089
N -0.319 0.589 -1.164
H 1.254 -1.258 -1.904
C -0.085 1.579 1.130
S 1.429 -2.174 -0.946
H 0.883 1.512 1.617

Structure: N=C(CCl)OCS

19
C7H8ClNO2
C -0.508 -0.251 0.726
C -0.754 3.425 0.432
C 0.333 -2.117 -0.422
H -1.533 -0.608 0.655
H 0.734 -2.093 -2.516
C 1.187 -2.484 -1.610
C -1.392 2.151 0.295
H -0.079 -0.619 1.657
C -0.470 1.222 0.651
O 0.698 1.828 1.004
H -0.059 -3.836 0.202
H 1.345 3.788 1.099
H -2.399 1.951 -0.025
C 0.505 3.164 0.859
O 0.258 -0.775 -0.374
Cl 1.377 -4.233 -1.801
N -0.244 -2.861 0.419
H 2.175 -2.048 -1.494
H -1.174 4.395 0.241

Structure: N=C(CCl)OCc1ccco1